Geometry, calculated (isolated molecules, Å, at the energy minimum):

35
C11H18BrNO3S
C 0.0748 1.0875 1.2746
H 0.3110 -0.2488 3.5930
C -0.2634 -2.2795 -1.4115
C 0.3735 1.3551 -0.2015
H 1.2532 1.9965 -0.2758
N 1.2482 0.5472 1.9103
C -0.5433 2.3079 1.9585
O -0.9917 0.1283 1.4008
H -0.6816 -1.9701 -3.5108
H -0.4611 1.9114 -0.6350
H 0.4688 -3.2688 -3.1721
O -2.6563 0.4087 -0.6277
H 0.0996 0.6924 -2.9855
H 1.7674 1.0266 -2.5049
C 0.9542 0.3040 -2.4305
H -1.6005 -1.7397 0.9535
H -1.1360 -2.9290 -1.3003
C -0.5824 -0.9101 -0.7887
C 1.1702 0.3752 3.3556
H 2.0538 1.1012 1.6567
H 2.0654 -0.1414 3.6926
C 0.1481 -2.2694 -2.8798
C -1.8553 -0.3210 -1.4216
H -0.8493 2.0729 2.9721
C 0.6104 0.0574 -0.9696
H -2.2628 0.4627 0.2630
H -1.3912 2.6813 1.3928
C -0.7435 -1.1090 0.7198
O -2.1426 -0.4734 -2.5795
Br 0.7287 3.7633 2.0807
H 1.4666 -0.4500 -0.5169
H 1.0858 1.3146 3.9105
H 0.5496 -2.7170 -0.8261
H 0.1628 -1.5650 1.1181
S 1.5688 -1.2023 -3.2149

Structure: CN[C@@]1(CBr)C[C@@H]2CSCC[C@@]2(C(=O)O)CO1

35
C11H18BrNO3S
C -0.1951 -0.8520 -0.8364
H -0.6364 -2.1099 1.7704
C 0.9035 0.9812 0.4820
C -0.6076 -1.1302 -2.2816
H 2.6264 0.0616 -3.3354
H -1.6328 0.7224 -0.5146
C 2.2890 -0.7794 -0.4960
O 0.3659 0.2697 1.5735
H -1.1886 -0.3033 -2.6950
O 2.3150 -1.8608 0.0269
C -1.0223 -0.0070 1.4036
H -1.2334 -2.0202 -2.3303
C -1.1682 -1.2853 2.2329
H 0.2332 1.4656 -2.1145
C 1.5509 0.2117 -3.2726
H 1.9360 1.7276 -1.8040
H 4.1500 -0.7039 -0.5836
S 0.8126 -1.4485 -3.3480
Br -3.0226 -1.8348 2.4057
H 0.0794 -1.8015 -0.3770
H 0.2618 1.8310 0.2313
H -2.1285 0.6262 3.9287
O 3.4228 -0.1245 -0.8434
H 1.2355 0.7923 -4.1381
H -0.7962 -1.1300 3.2397
H 1.8725 1.3644 0.7972
N -1.7773 1.1337 1.8690
C -1.3616 -0.2391 -0.0706
H -2.2067 2.3415 3.5049
C 1.1894 0.9534 -1.9864
H -2.7430 1.0305 1.5856
H -2.2392 -0.8838 -0.1405
H -0.6446 1.5313 3.5680
C -1.6907 1.4070 3.2984
C 1.0508 0.0630 -0.7497

Structure: CN[C@@]1(CBr)C[C@H]2CSCC[C@@]2(C(=O)O)CO1

38
C14H18N4OS
C -0.3984 1.9940 -3.0475
N 1.8941 3.2501 -3.4116
H -1.3700 3.7185 1.0407
C 0.0553 -3.4181 1.3197
C -0.9924 -1.0061 1.4032
C 0.5663 2.0979 -2.0483
H 1.6044 -3.4487 3.6009
H -0.2606 -3.5111 0.2833
H 0.6774 -0.5374 -1.6072
H 2.2236 -3.7644 1.2552
C 1.5597 -2.5591 2.9672
S 0.1392 -0.1438 2.5480
H 1.1913 3.5613 -5.2904
H -0.0856 -4.3903 1.7963
C -1.1483 3.3298 0.0502
C 0.9515 3.1090 -4.3387
H 0.0495 1.9065 0.8551
N -0.7112 1.9444 0.1862
C -0.2768 1.3036 -1.0329
H -1.6833 -2.7901 2.4849
H -2.0154 -0.6581 1.5343
H 2.4090 -1.9246 3.2157
H -2.2958 1.7568 -1.9571
O -1.4338 -1.6415 -0.8094
H -0.1322 -1.9097 4.2198
C 0.3260 -0.0593 -0.6937
H 1.7326 -2.1219 0.8586
H -0.4023 3.9787 -0.4202
H -1.6032 0.2156 -2.5074
H 1.1655 0.0824 -0.0129
N 1.7117 2.7165 -2.1748
C 0.2241 -1.8578 3.1951
H -2.0648 3.3778 -0.5343
C -1.3729 1.2287 -2.1842
C 1.5100 -2.9796 1.4978
C -0.7342 -0.9570 -0.0905
N -0.2573 2.4880 -4.2515
C -0.7528 -2.3807 2.1006

Structure: CN[C@@]1(CC(=O)[C@@H]2S[C@@H]3CCC[C@@H]32)Cc2ncnnc21

38
C14H18N4OS
H 0.3058 2.7490 4.1278
C -1.9518 1.4933 3.1271
C 0.8508 -0.5556 -2.0480
N 1.3441 1.3421 -3.1010
C 2.1937 -0.9209 -2.0430
H 1.2731 1.0952 2.6937
C -1.1753 0.7547 0.7839
C -1.5078 2.9497 2.9707
H 3.3111 1.6637 -3.4872
N 0.3799 0.5512 -2.5641
C -0.4118 -2.8587 -3.3260
H -1.9483 3.6096 3.7151
C -0.9213 0.7085 2.3168
H -0.5725 -1.9088 -3.8465
H 2.1162 -3.1155 -1.9806
O -2.3026 -0.9948 -0.3354
C 0.4144 -1.8209 -1.2760
H 0.5673 -3.2423 -3.6125
H 2.4331 -2.3813 -0.3905
H 0.7865 -1.0143 0.6871
H -2.0754 1.3013 0.5096
H -1.1558 -3.5732 -3.6689
H -1.4456 -2.4867 -1.6096
N 3.1550 -0.1764 -2.5279
S 0.3531 1.7257 0.5037
C 2.6170 0.9614 -3.0481
N -0.5041 -2.7515 -1.8759
C -1.2555 -0.6089 0.1457
C 1.9466 -2.2424 -1.3540
C 0.3680 1.5764 2.3317
H -0.7839 -0.3095 2.6803
C -0.0286 -1.4992 0.1521
H -1.7861 3.3245 1.9843
H -2.9706 1.3064 2.7894
H -1.8844 1.1996 4.1766
H -0.2825 -2.4396 0.6444
H 0.5328 3.7284 2.6758
C 0.0156 2.8596 3.0797

Structure: CN[C@@]1(CC(=O)[C@@H]2S[C@H]3CCC[C@H]32)Cc2ncnnc21

47
C16H25N3O2S
H 1.3708 0.4765 -4.2313
H -2.8917 0.7379 1.4319
H -1.4361 2.3577 1.2278
H -0.3014 -0.3633 -1.0336
C 0.4171 3.2104 1.8861
H -3.2785 0.0141 2.9831
C 0.0361 -3.8750 -0.5686
N -1.6325 -0.8280 2.0450
C 0.4566 1.0624 -4.1681
C -1.0152 -1.2188 0.7928
H 1.0672 2.9284 -0.4568
H -1.7000 -1.6483 2.6344
C 0.2433 -2.0032 1.1839
H -0.3469 -4.5580 0.1900
H 2.3085 3.0627 2.9643
C 1.6480 -2.0817 -0.9170
H 0.0795 3.6084 2.8423
N 2.1981 -1.5160 -1.7627
C 0.2698 1.7168 -2.8217
N 1.1918 1.3852 -1.8787
H 0.2552 3.9988 1.1514
H -0.5925 1.3778 2.4204
C -1.1230 -3.1901 -1.2654
H -1.7019 0.4315 -0.3955
H -0.3976 0.4134 -4.3531
C 1.6197 1.0084 0.5549
O 2.2452 1.5336 1.6865
H -3.7070 -0.8277 1.4845
H 0.6198 -4.4540 -1.2866
C -0.4527 1.9978 1.5357
H 2.1225 0.1054 0.2441
C 0.1280 1.1180 0.4430
H 2.4807 3.5325 1.2748
H 0.9489 -1.3040 1.6341
H -0.0495 -2.7082 1.9651
H -0.7666 -2.4877 -2.0213
H -1.7570 -3.9184 -1.7691
C -0.7415 0.0018 -0.1045
O -0.6475 2.4860 -2.5891
C -2.9506 -0.2037 1.9690
H 0.4592 1.8329 -4.9350
H 1.8586 0.6589 -2.0801
H 1.7453 -3.4030 0.6407
C 1.0469 1.8532 -0.5411
C 1.9232 2.8909 1.9628
C 0.9557 -2.8581 0.1188
S -2.2058 -2.3543 -0.0886

Structure: CN[C@@]1(C[C@@]23CCCO[C@@H]2[C@H]3NC(C)=O)C[C@H](C#N)CCS1

41
C13H22F3NOS
C -0.5948 0.1755 -0.1437
H -0.1753 0.8802 -2.8533
H 1.9215 -2.0124 0.4914
H 1.3072 -0.0766 -1.0752
C 0.8849 -2.3390 0.3799
F 1.7342 -5.6509 1.1233
H 1.3585 2.1785 0.4942
H 0.4308 -1.9367 2.4378
H -0.9747 -2.1453 1.3880
F 3.0254 -4.1534 0.2657
C 0.7353 2.4191 -0.3687
C 0.0229 -1.7099 1.4533
H 1.2856 2.1077 -1.2576
H -2.3125 -0.1060 -1.1882
C 0.5407 3.9122 -0.4059
N -1.9474 -0.3830 -0.2869
H -2.9921 1.0408 0.9577
C -0.0406 -0.2022 1.2352
F 2.2434 -3.8786 2.2432
H -0.6388 0.2664 2.0181
C 0.3016 -0.4866 -1.2158
H -0.0304 4.2837 -1.2489
C -0.6169 1.7105 -0.2927
H -1.1948 1.9615 -1.1872
H -0.3113 5.4884 0.8947
C 1.9343 -4.3479 1.0235
C -2.9191 -0.0304 0.7392
O 0.8439 -3.7854 0.5114
H 0.5832 -0.6275 -3.3480
H 0.4609 4.0868 1.7808
H -2.6899 -0.5491 1.6690
H 0.9647 0.2156 1.3267
H -1.1031 -0.6258 -2.8680
H -1.1716 2.1256 0.5530
S 1.9468 4.9800 0.0195
H -3.8987 -0.3725 0.4122
C 0.3738 4.6537 0.8632
C 0.3863 -1.9992 -1.0064
H -0.6015 -2.4418 -1.1376
C -0.1278 -0.1888 -2.6485
H 1.0556 -2.4373 -1.7487

Structure: CN[C@@]1(CC[C@H]2CS2)CC[C@@H](OC(F)(F)F)C[C@H]1C